**Enthalpies of isomers (computed, isolated molecules, 298.15 K)**

C10H10F3OP (±0.03 eV)

| isomer | ΔH relative to the lowest isomer listed (eV) |
| --- | --- |
| CC(=O)[P@@H]Cc1ccc(C(F)(F)F)cc1 | 0.054 |
| CC(=O)C[P@@H]c1ccc(C(F)(F)F)cc1 | 0.000 |

C8H9NOS (±0.02 eV)

| isomer | ΔH relative to the lowest isomer listed (eV) |
| --- | --- |
| C[S@@](=O)[C@H]1C=C[C@@H](C#N)C=C1 | 1.901 |
| C[S@@](=O)/C=C/c1ccncc1 | 1.449 |
| O=CCNc1cccc(S)c1 | 0.449 |
| C=Cc1cc(O)nc(SC)c1 | 0.231 |
| CSC(=O)Cc1ccncc1 | 0.000 |

C10H17N3O (±0.01 eV)

| isomer | ΔH relative to the lowest isomer listed (eV) |
| --- | --- |
| NC(=O)[C@@H]1C[C@@H]1/N=N/C1CCCCC1 | 0.066 |
| NC(=O)[C@@H]1C[C@H]1/N=N/C1CCCCC1 | 0.000 |

C10H15NO (±0.01 eV)

| isomer | ΔH relative to the lowest isomer listed (eV) |
| --- | --- |
| CC#C[C@@H]1C(=O)N[C@@H]1C(C)(C)C | 0.071 |
| CC#C[C@@H]1C(=O)N[C@H]1C(C)(C)C | 0.000 |

C8H10N2O (±0.009 eV)

| isomer | ΔH relative to the lowest isomer listed (eV) |
| --- | --- |
| CC(=O)C/N=C\C=C/CC#N | 0.236 |
| CC(=O)C/N=C\C=C\CC#N | 0.141 |
| CC(=O)C/N=C/C=C\CC#N | 0.120 |
| CC(=O)C/N=C/C=C/CC#N | 0.000 |

C7H10ClN (±0.008 eV)

| isomer | ΔH relative to the lowest isomer listed (eV) |
| --- | --- |
| N#C[C@@H]1CCCC[C@@H]1Cl | 0.014 |
| N#C[C@@H]1CCCC[C@H]1Cl | 0.000 |